Tautomeric equilibria, computed (isolated molecules, 298.15 K, machine-learned potential, ±3 kJ/mol):

tautomer A,tautomer B,ΔH (A to B) (kJ/mol),ΔG (A to B) (kJ/mol)
CC#CC=Cc1cccc(C(C)=O)c1,C=C(O)c1cccc(C=CC#CC)c1,53,50
CC#CC=Cc1cccc(CC(C)=O)c1,C=C(O)Cc1cccc(C=CC#CC)c1,53,51
CC#CC=Cc1cccc(CC(C)=O)c1,CC#CC=Cc1cccc(C=C(C)O)c1,35,33
CC(=O)C=Cc1cccc(CO)c1,C=C(O)C=Cc1cccc(CO)c1,43,45
CC(=O)C=Cc1ccccc1,C=C(O)C=Cc1ccccc1,42,45
CC(=O)CC=Cc1cccc(C#N)c1,CC(O)=CC=Cc1cccc(C#N)c1,21,23
CC(=O)CC=Cc1cccc(C#N)c1,C=C(O)CC=Cc1cccc(C#N)c1,48,51
CC(=O)CC=Cc1cccc(C#N)c1,C=C(O)C=CCc1cccc(C#N)c1,45,49
CC(=O)CC=Cc1cccc(C#N)c1,CC(=O)C=CCc1cccc(C#N)c1,4,6
CC(=O)CC=Cc1cccc(C(N)=O)c1,CC(O)=CC=Cc1cccc(C(N)=O)c1,31,28
CC(=O)CC=Cc1cccc(C(N)=O)c1,C=C(O)CC=Cc1cccc(C(=N)O)c1,104,103
CC(=O)CC=Cc1cccc(C(N)=O)c1,C=C(O)CC=Cc1cccc(C(N)=O)c1,57,55
CC(=O)CC=Cc1cccc(C(N)=O)c1,C=C(O)C=CCc1cccc(C(=N)O)c1,101,102